Conformers of CC(=O)/C=C/C=C\C=C\c1ccc(N)cc1, calculated (gas phase, atoms numbered as in the SMILES, hydrogens last, ±0.1 kcal/mol)

conformer: shape, relative energy (kcal/mol)
- 1: C1-C2-C4-C5 0°; C4-C5-C6-C7 -179°; C6-C7-C8-C9 180°; C8-C9-C10-C11 -1°; C12-C13-N14-H28 27°, 0.00
- 2: C1-C2-C4-C5 -180°; C4-C5-C6-C7 180°; C6-C7-C8-C9 -179°; C8-C9-C10-C11 -177°; C12-C13-N14-H28 157°, 0.06
- 3: C1-C2-C4-C5 0°; C4-C5-C6-C7 173°; C6-C7-C8-C9 -39°; C8-C9-C10-C11 170°; C12-C13-N14-H28 -157°, 3.10
- 4: C1-C2-C4-C5 -2°; C4-C5-C6-C7 34°; C6-C7-C8-C9 -175°; C8-C9-C10-C11 -180°; C12-C13-N14-H28 157°, 3.17